## Heats of reaction, calculated (isolated molecules, 298.15 K, from a machine-learned potential, ±0.03 eV)

reaction,reaction enthalpy (eV)
CP(C)(=O)CC(=O)OCCl + methane (C) → CCP(C)(C)=O + O=COCCl,0.535
CP(C)(=O)CC(=O)OCCl + chlorine (ClCl) → CP(=O)(CCl)CC(=O)OCCl + hydrogen chloride (Cl),-1.000
CP(C)(=O)CC(=O)OCCl + water (O) → CP(C)(=O)CC(=O)OCO + hydrogen chloride (Cl),-0.058
CP(C)(=O)CC(=O)OCCl + chlorine (ClCl) → CP(C)(=O)C(Cl)C(=O)OCCl + hydrogen chloride (Cl),-0.953
CP(C)(=O)CC(=O)OCCl + water (O) → CP(C)(=O)CC(=O)O + OCCl,0.016
CP(C)(=O)CC(=O)OCCl + methane (C) → CC(=O)OCCl + trimethylphosphine oxide (CP(C)(C)=O),0.141
SC1C=CCCC1Oc1ccccc1 + hydrogen chloride (Cl) → SC1CC(Cl)CCC1Oc1ccccc1,-0.680
SC1C=CCCC1Oc1ccccc1 + hydrogen bromide (Br) → SC1C(Br)CCCC1Oc1ccccc1,-0.712
SC1C=CCCC1Oc1ccccc1 + chlorine (ClCl) → SC1C=CCCC1(Cl)Oc1ccccc1 + hydrogen chloride (Cl),-1.350
SC1C=CCCC1Oc1ccccc1 + hydrogen chloride (Cl) → SC1C(Cl)CCCC1Oc1ccccc1,-0.620
SC1C=CCCC1Oc1ccccc1 + chlorine (ClCl) → SC1C=CCCC1Oc1cccc(Cl)c1 + hydrogen chloride (Cl),-1.277
SC1C=CCCC1Oc1ccccc1 + water (O) → OC1CCCC(Oc2ccccc2)C1S,-0.470
SC1C=CCCC1Oc1ccccc1 + chlorine (ClCl) → SC1C=CCC(Cl)C1Oc1ccccc1 + hydrogen chloride (Cl),-1.271
SC1C=CCCC1Oc1ccccc1 + water (O) → OC1CCC(Oc2ccccc2)C(S)C1,-0.447